Computed isomers (gas phase, 298.15 K):

C9H14S (±0.2 kcal/mol):

isomer: ΔH relative to the lowest isomer listed (kcal/mol)
C1CS[C@]23CCC[C@H]2[C@H]3C1: 20.2
C1CS[C@]23CCC[C@H]2[C@@H]3C1: 0.0

C13H9N (±0.2 kcal/mol):

C#C/C=C/C=C\c1ccc(C#N)cc1: 2.9
C#C/C=C\C=C/c1ccc(C#N)cc1: 2.8
C#C/C=C/C=C/c1ccc(C#N)cc1: 0.4
C#C/C=C\C=C\c1ccc(C#N)cc1: 0.0

C11H25N5 (±0.3 kcal/mol):

CC(C)(CNN)N1CC[C@H]2CN[C@@H](N)C[C@@H]21: 3.3
CC(C)(CNN)N1CC[C@H]2CN[C@H](N)C[C@@H]21: 0.6
CC(C)(CNN)N1CC[C@H]2CN[C@H](N)C[C@H]21: 0.1
CC(C)(CNN)N1CC[C@H]2CN[C@@H](N)C[C@H]21: 0.0

C6H4F3N3S (±0.6 kcal/mol):

C[C@H](c1nc(C#N)ns1)C(F)(F)F: 0.4
FC(F)(F)N1CSc2cncnc21: 0.0

C5H7F2N3O (±0.5 kcal/mol):

CC(C)C(F)(F)c1nnno1: 48.7
OCCc1ncn(C(F)F)n1: 11.1
Oc1n[nH]c(CCC(F)F)n1: 0.0

C6H9NO (±0.18 kcal/mol):

CC(=O)/N=C\C1CC1: 1.6
CC(=O)/N=C/C1CC1: 0.0

C14H11N5 (±0.8 kcal/mol):

CCc1ccc2cc(C#Cn3ccnn3)nnc2c1: 64.8
N#C[C@H](CN)c1nccc2cc3cnncc3cc12: 0.0

C11H17N5O2S (±0.3 kcal/mol):

CC(=O)N[C@H]1CCCC[C@@H](C(=O)c2nnsn2)CN1: 4.0
CC(=O)N[C@H]1CCCC[C@H](C(=O)c2nnsn2)CN1: 0.0